Bond strengths (computed, isolated molecules, 298.15 K, machine-learned potential, ±0.5 kcal/mol):

O=CCC(O)S:

bond: radicals formed; bond dissociation enthalpy (kcal/mol)
O-H: [O]C(S)CC=O + [H] (hydrogen atom); 105.9
C-H: O=C[CH]C(O)S + [H] (hydrogen atom); 91.8
C-H: O=CC[C](O)S + [H] (hydrogen atom); 91.5
C-O: O=CC[CH]S + [OH] (hydroxyl radical); 90.6
C-H: O=[C]CC(O)S + [H] (hydrogen atom); 90.1
S-H: O=CCC(O)[S] + [H] (hydrogen atom); 87.4
C-C: [CH]=O (formyl radical) + [CH2]C(O)S; 82.9
C-C: [CH2]C=O + O[CH]S; 77.2
C-S: O=CC[CH]O + [SH] (sulfanyl radical); 70.5

O=CCC(O)[N+](=O)[O-]:

O-H: [O]C(CC=O)[N+](=O)[O-] + [H] (hydrogen atom); 109.4
C-O: O=CC[CH][N+](=O)[O-] + [OH] (hydroxyl radical); 95.5
C-H: O=C[CH]C(O)[N+](=O)[O-] + [H] (hydrogen atom); 93.8
C-H: O=[C]CC(O)[N+](=O)[O-] + [H] (hydrogen atom); 90.8
C-H: O=CC[C](O)[N+](=O)[O-] + [H] (hydrogen atom); 85.9
C-C: [CH]=O (formyl radical) + [CH2]C(O)[N+](=O)[O-]; 83.8
C-C: [CH2]C=O + O=[N+]([O-])[CH]O; 71.6
C-N: O=CC[CH]O + O=[N+][O-]; 58.3

O=CCC(O)c1ccc(C(F)(F)F)cc1:

C-F: O=CCC(O)c1ccc([C](F)F)cc1 + [F] (fluorine atom); 119.5
C-H: O=CCC(O)c1c[c]c(C(F)(F)F)cc1 + [H] (hydrogen atom); 114.1
C-H: O=CCC(O)c1[c]cc(C(F)(F)F)cc1 + [H] (hydrogen atom); 112.7
C-C: O=CCC(O)c1cc[c]cc1 + F[C](F)F; 110.9
O-H: [O]C(CC=O)c1ccc(C(F)(F)F)cc1 + [H] (hydrogen atom); 108.8
C-C: O=CC[CH]O + FC(F)(F)c1cc[c]cc1; 99.5
C-H: O=C[CH]C(O)c1ccc(C(F)(F)F)cc1 + [H] (hydrogen atom); 93.9
C-H: O=[C]CC(O)c1ccc(C(F)(F)F)cc1 + [H] (hydrogen atom); 90.2
C-C: [CH]=O (formyl radical) + [CH2]C(O)c1ccc(C(F)(F)F)cc1; 86.4
C-O: O=CC[CH]c1ccc(C(F)(F)F)cc1 + [OH] (hydroxyl radical); 85.2
C-H: O=CC[C](O)c1ccc(C(F)(F)F)cc1 + [H] (hydrogen atom); 82.9
C-C: [CH2]C=O + O[CH]c1ccc(C(F)(F)F)cc1; 69.1